Computed enthalpies of isomers (isolated molecules, 298.15 K, ±1 kJ/mol)

**C5H6N2O5**

isomer	enthalpy above the lowest of these (kJ/mol)
CC(=O)OCC(=O)/N=C/[N+](=O)[O-]	0
CC(=O)OCC(=O)/N=C\[N+](=O)[O-]	1

**C12H14O**

isomer	enthalpy above the lowest of these (kJ/mol)
C=C(C)/C=C/OCc1ccccc1	0
C=C(C)/C=C\OCc1ccccc1	9

**C13H16O3**

isomer	enthalpy above the lowest of these (kJ/mol)
COC(=O)[C@@H]1CCC[C@H](c2ccccc2)O1	0
COC(=O)[C@@H]1CCC[C@@H](c2ccccc2)O1	1